**Computed conformers (gas phase, atoms numbered as in the SMILES, hydrogens last, ±0.4 kJ/mol)**

**C=CCC[C@@](N)(C#N)CO**

conformer: shape | relative energy (kJ/mol)
1: C1-C2-C3-C4 125°; C2-C3-C4-C5 -57°; C3-C4-C5-N6 -47°; C4-C5-N6-H18 74°; C4-C5-C9-O10 -179° | 0.00
2: C1-C2-C3-C4 118°; C2-C3-C4-C5 -177°; C3-C4-C5-N6 -62°; C4-C5-N6-H18 171°; C4-C5-C9-O10 62°; hydrogen bond O10-H···N6 2.27 Å | 1.00
3: C1-C2-C3-C4 126°; C2-C3-C4-C5 -55°; C3-C4-C5-N6 -46°; C4-C5-N6-H18 58°; C4-C5-C9-O10 63°; hydrogen bond O10-H···N6 2.26 Å | 2.08
4: C1-C2-C3-C4 119°; C2-C3-C4-C5 177°; C3-C4-C5-N6 -61°; C4-C5-N6-H18 76°; C4-C5-C9-O10 179°; hydrogen bond O10-H···N6 2.23 Å | 8.63
5: C1-C2-C3-C4 -104°; C2-C3-C4-C5 -59°; C3-C4-C5-N6 -157°; C4-C5-N6-H18 171°; C4-C5-C9-O10 61°; hydrogen bond O10-H···N6 2.23 Å | 9.60

**COC[Si@@](C)(COCF)c1c(O)cccc1C(F)(F)F**

1: C1-O2-C3-Si4 -174°; O2-C3-Si4-C5 -172°; C3-Si4-C6-O7 175°; Si4-C6-O7-C8 -177°; C6-O7-C8-F9 -71°; hydrogen bond O12-H···O2 1.72 Å | 0.00
2: C1-O2-C3-Si4 174°; O2-C3-Si4-C5 -63°; C3-Si4-C6-O7 -177°; Si4-C6-O7-C8 -179°; C6-O7-C8-F9 -71°; hydrogen bond O12-H···O7 1.75 Å | 4.34
3: C1-O2-C3-Si4 176°; O2-C3-Si4-C5 -59°; C3-Si4-C6-O7 -155°; Si4-C6-O7-C8 176°; C6-O7-C8-F9 68°; hydrogen bond O12-H···O7 1.71 Å | 5.45
4: C1-O2-C3-Si4 -174°; O2-C3-Si4-C5 -154°; C3-Si4-C6-O7 75°; Si4-C6-O7-C8 104°; C6-O7-C8-F9 74°; hydrogen bond O12-H···O2 1.72 Å | 6.05
5: C1-O2-C3-Si4 -179°; O2-C3-Si4-C5 -168°; C3-Si4-C6-O7 90°; Si4-C6-O7-C8 -164°; C6-O7-C8-F9 -69°; hydrogen bond O12-H···O7 1.74 Å | 14.33